## Deprotonation enthalpies of CP(C)C1CC(OC(F)(F)F)C1S(N)(=O)=O (calculated, gas phase, 298.15 K, from a machine-learned potential, ±0.6 kcal/mol)

ion formed: atom; deprotonation enthalpy (kcal/mol)
CP(C)C1CC(OC(F)(F)F)C1S([NH-])(=O)=O: N; 335.8